Bonds broken and formed, computed (gas phase, 298.15 K, bond dissociation enthalpies in kJ/mol, machine-learned potential, ±2 kJ/mol):

N#Cc1ccnc(F)n1 + methane (C) -> fluoromethane (CF) + N#Cc1ccncn1: ΔH 57.0 kJ/mol
  broken: F-C in N#Cc1ccnc(F)n1 540.3, C-H in methane (C) 438.0
  formed: F-C in fluoromethane (CF) 461.5, C-H in N#Cc1ccncn1 459.8